Conformers of CCOC(=O)[C@@](C)(/C=N\O)COc1nc(C)cc(OC)n1 (calculated, gas phase, atoms numbered as in the SMILES, hydrogens last, from a machine-learned potential, ±0.4 kJ/mol)

conformer: shape | relative energy (kJ/mol)
- 1: C1-C2-O3-C4 82°; C2-O3-C4-O5 3°; O3-C4-C6-C7 6°; C4-C6-C8-N9 -52°; C8-N9-O10-H31 177° | 0.0
- 2: C1-C2-O3-C4 -180°; C2-O3-C4-O5 2°; O3-C4-C6-C7 5°; C4-C6-C8-N9 -52°; C8-N9-O10-H31 176° | 0.0
- 3: C1-C2-O3-C4 -177°; C2-O3-C4-O5 1°; O3-C4-C6-C7 6°; C4-C6-C8-N9 -52°; C8-N9-O10-H31 177° | 4.4
- 4: C1-C2-O3-C4 178°; C2-O3-C4-O5 0°; O3-C4-C6-C7 -149°; C4-C6-C8-N9 -59°; C8-N9-O10-H31 177° | 4.8
- 5: C1-C2-O3-C4 -178°; C2-O3-C4-O5 -3°; O3-C4-C6-C7 110°; C4-C6-C8-N9 51°; C8-N9-O10-H31 -177° | 4.9